# Geometry and vibrations, calculated (isolated molecules, Å, at the energy minimum)

## C/C(=C/c1ncc2c(n1)C[C@H](C(C)(C)C)O2)[C@@]1(S)CCS[C@H]1NO, C17H25N3O2S2

Vibrational wavenumbers, cm⁻¹: 8, 18, 42, 60, 73, 75, 94, 121, 138, 148, 163, 173, 205, 213, 233, 239, 244, 251, 264, 265, 278, 292, 295, 313, 329, 338, 348, 379, 387, 396, 403, 406, 434, 441, 491, 505, 518, 536, 544, 578, 606, 622, 686, 716, 730, 734, 742, 779, 784, 815, 826, 840, 848, 871, 878, 892, 908, 935, 946, 951, 954, 964, 971, 994, 1008, 1018, 1028, 1032, 1042, 1058, 1060, 1067, 1073, 1095, 1128, 1161, 1169, 1171, 1191, 1219, 1232, 1242, 1247, 1259, 1274, 1288, 1309, 1313, 1336, 1339, 1356, 1370, 1375, 1377, 1384, 1404, 1406, 1413, 1420, 1433, 1478, 1479, 1487, 1489, 1492, 1493, 1495, 1496, 1505, 1508, 1514, 1516, 1528, 1616, 1637, 1675, 2650, 3029, 3032, 3035, 3038, 3066, 3068, 3075, 3078, 3102, 3105, 3106, 3107, 3113, 3117, 3123, 3125, 3129, 3133, 3136, 3142, 3170, 3188, 3494, 3821
Zero-point energy: 1065.4 kJ/mol
Entropy at 298.15 K (vibrations below 60 cm^-1 counted as 60): 681.2 J/(mol K)
Rotational constants (GHz): 0.451, 0.101, 0.098

49
C/C(=C/c1ncc2c(n1)C[C@H](C(C)(C)C)O2)[C@@]1(S)CCS[C@H]1NO
C 3.0733 4.7336 -1.1883
H -5.1219 -1.9659 3.1246
C 0.4502 -0.2098 1.8911
O 0.6820 2.5601 -2.9486
H -0.8453 -4.0046 0.4104
H -4.0119 -3.7041 0.0249
H -2.0152 -2.9604 -0.3858
C -4.3091 -3.5610 1.0634
H 0.2355 1.3066 -1.5556
H 3.0669 1.3401 1.1440
C 2.8951 0.9176 -1.6578
O -1.3197 -1.7788 2.5274
C -1.3421 -3.0370 0.4652
H -3.3490 -1.2241 -0.0806
H -3.5236 -1.4467 3.6720
H 3.5805 1.4540 -3.6317
H -4.7592 -0.8607 0.9056
C -4.0660 -2.2354 3.1543
H 4.8654 1.0981 -2.4817
C 3.4118 3.4122 -1.8567
H -3.9688 -3.1556 3.7328
C 2.7978 2.2876 -1.0036
H 1.0435 2.3766 0.2928
C -0.3384 -1.9259 0.4590
H 3.9093 -0.2177 -3.1662
N 1.3020 0.1464 0.9174
C 3.8646 0.8059 -2.8039
H -5.3749 -3.3336 1.0739
C -0.4053 -1.2690 1.6814
N 0.2893 2.3195 -1.5884
H 0.4753 0.3551 2.8133
H -4.1635 -4.5038 1.5939
S 1.3597 4.5702 -0.6236
C -3.5346 -2.4276 1.7346
H 2.4008 -1.0690 -1.9486
H -3.1667 -0.3113 1.4230
N 0.4927 -1.5906 -0.5041
H 0.1642 3.3379 -3.1708
C -3.7039 -1.1307 0.9465
C -2.0605 -2.8304 1.8176
S 3.8146 2.2702 0.5310
H -1.9756 -3.7170 2.4462
C 2.2370 -0.2084 -1.3125
C 1.3430 2.7504 -0.6817
H 2.9565 3.3799 -2.8431
H 3.1357 5.5646 -1.8872
H 3.7207 4.9311 -0.3370
H 4.4906 3.2933 -1.9564
C 1.2969 -0.5319 -0.2325

## C/C(=C\c1ncc2c(n1)C[C@H](C(C)(C)C)O2)[C@]1(S)CCS[C@H]1NO, C17H25N3O2S2

Vibrational wavenumbers, cm⁻¹: 9, 19, 36, 44, 66, 80, 85, 117, 131, 149, 152, 163, 190, 199, 218, 227, 241, 250, 254, 261, 270, 273, 300, 317, 329, 332, 349, 376, 380, 406, 410, 420, 435, 439, 445, 496, 519, 534, 554, 571, 610, 618, 666, 678, 708, 737, 772, 795, 807, 825, 834, 856, 869, 876, 890, 905, 909, 940, 948, 953, 954, 964, 966, 982, 997, 1002, 1023, 1031, 1033, 1049, 1051, 1061, 1081, 1108, 1149, 1164, 1168, 1184, 1199, 1217, 1222, 1243, 1256, 1264, 1271, 1289, 1300, 1313, 1336, 1343, 1361, 1361, 1377, 1380, 1394, 1403, 1406, 1409, 1430, 1433, 1477, 1483, 1488, 1490, 1491, 1494, 1495, 1495, 1504, 1505, 1514, 1514, 1529, 1615, 1636, 1691, 2710, 3024, 3028, 3032, 3039, 3044, 3066, 3068, 3080, 3091, 3102, 3106, 3109, 3110, 3114, 3120, 3123, 3126, 3128, 3137, 3146, 3186, 3212, 3523, 3768
Zero-point energy: 1064.9 kJ/mol
Entropy at 298.15 K (vibrations below 60 cm^-1 counted as 60): 688.9 J/(mol K)
Rotational constants (GHz): 0.609, 0.072, 0.071

49
C/C(=C\c1ncc2c(n1)C[C@H](C(C)(C)C)O2)[C@]1(S)CCS[C@H]1NO
H -5.8261 3.3332 2.4058
H 4.7242 -1.9385 -2.0249
C -1.7083 1.3087 -0.7621
N 5.8887 -3.1566 -0.7680
H -1.7468 2.0736 2.3060
C 4.8339 -2.1633 -0.9649
C 2.3436 -1.7927 -0.8619
S 3.1452 -4.3998 -0.5521
H -6.1474 3.8667 -0.0118
H -4.5864 4.6914 -0.0241
N 0.0427 -0.0141 -1.5952
C 1.4883 -1.1858 -0.0207
C 4.3523 -1.0590 1.4177
H -4.9198 3.4172 -1.2016
H -1.2241 1.0437 -2.8552
H -5.0506 0.9867 -0.4391
H 5.0258 -1.0390 2.2703
H 1.2045 -1.8729 -2.6821
H 3.5742 -0.3128 1.5570
C -4.7634 3.1599 2.2379
H -4.4258 2.4215 2.9655
H 2.8661 -2.4716 -2.8408
C 3.7783 -2.4523 1.1852
H 6.7763 -2.6696 -0.7914
C -4.5326 2.6852 0.8043
H 4.5303 -3.1966 1.4481
O -2.7709 2.1416 -0.7904
H 2.5314 -0.7441 -2.7265
S 5.2756 -0.6368 -0.0977
N -0.3162 0.1239 0.7662
C 2.2317 -1.7273 -2.3622
O 5.9452 -3.9898 -1.9365
H 1.6190 -1.2978 1.0450
C -1.3250 0.9321 0.5185
C -0.9924 0.8037 -1.8261
H 2.5899 -4.3057 -1.7651
H -6.3165 1.4874 0.6851
H -4.2366 4.0963 2.4307
H -2.9229 0.8160 1.9271
H 5.4247 -4.7511 -1.6582
C 0.3461 -0.3236 -0.3310
H -2.5798 3.5554 0.6843
C -5.0778 3.7283 -0.1705
H 2.8922 -2.6411 1.7879
C 3.5018 -2.6077 -0.3134
C -3.0274 2.5614 0.5894
H -4.9274 0.5899 1.2794
C -5.2410 1.3539 0.5684
C -2.2670 1.5717 1.4937

## CC(C)(C)[C@H]1CCN[C@H](F)[C@H]1F, C9H17F2N

Vibrational wavenumbers, cm⁻¹: 60, 91, 150, 184, 201, 234, 251, 260, 293, 303, 314, 330, 351, 389, 431, 451, 478, 510, 543, 655, 685, 729, 810, 844, 906, 933, 944, 952, 955, 962, 977, 1019, 1035, 1050, 1074, 1096, 1118, 1155, 1219, 1229, 1243, 1246, 1282, 1288, 1332, 1338, 1351, 1372, 1379, 1399, 1402, 1405, 1418, 1432, 1463, 1485, 1490, 1497, 1499, 1514, 1519, 1520, 1524, 1529, 2998, 3005, 3023, 3028, 3037, 3059, 3096, 3097, 3101, 3103, 3104, 3109, 3111, 3115, 3116, 3137, 3584
Zero-point energy: 675.4 kJ/mol
Entropy at 298.15 K (vibrations below 60 cm^-1 counted as 60): 447.0 J/(mol K)
Rotational constants (GHz): 1.439, 0.674, 0.634

29
CC(C)(C)[C@H]1CCN[C@H](F)[C@H]1F
H -0.5417 -3.2096 -2.1870
H 1.3210 -0.2647 -0.2766
F 1.2073 -1.2651 -2.6234
H 1.1676 1.9459 2.5461
H -1.2400 2.2593 2.0207
H -1.3708 -1.2972 0.6959
C 0.0170 -2.5850 -0.2890
H -0.3212 2.6336 -0.7407
C -0.3555 0.0280 -1.4680
F -1.7232 0.2787 -1.3957
C 0.1584 1.1662 0.8002
N -0.5850 -2.3885 -1.6040
C -0.2901 -1.3751 0.5761
C 0.4741 2.4114 -0.0294
H 0.0919 0.8513 -2.0207
H 1.0443 0.1909 2.5444
C -1.2197 1.3342 1.4423
C 1.2077 1.0614 1.9094
H 0.1500 -1.5133 1.5632
C -0.1750 -1.2391 -2.2913
H 1.4092 2.2929 -0.5808
H 2.2125 0.9934 1.4890
H -0.4189 -3.4832 0.1448
H -1.4434 0.5152 2.1257
H -2.0067 1.3806 0.6930
H -0.7054 -1.1615 -3.2378
H 1.1014 -2.7309 -0.3524
H 0.5814 3.2752 0.6273
C 0.2531 -0.1052 -0.0813

## CC(C)(C)[C@H]1CCN[C@H](F)[C@@H]1F, C9H17F2N

Vibrational wavenumbers, cm⁻¹: 58, 87, 148, 198, 218, 236, 259, 273, 297, 302, 311, 335, 381, 387, 431, 446, 474, 508, 546, 609, 689, 761, 804, 842, 901, 919, 950, 952, 955, 964, 1008, 1039, 1045, 1056, 1096, 1115, 1118, 1150, 1210, 1223, 1239, 1256, 1275, 1286, 1319, 1340, 1348, 1369, 1380, 1390, 1401, 1405, 1424, 1433, 1449, 1485, 1493, 1495, 1501, 1513, 1514, 1520, 1522, 1530, 3008, 3025, 3025, 3028, 3033, 3042, 3076, 3094, 3096, 3098, 3102, 3108, 3110, 3111, 3118, 3154, 3565
Zero-point energy: 675.8 kJ/mol
Entropy at 298.15 K (vibrations below 60 cm^-1 counted as 60): 445.3 J/(mol K)
Rotational constants (GHz): 1.419, 0.724, 0.588

29
CC(C)(C)[C@H]1CCN[C@H](F)[C@@H]1F
C 0.2671 0.0741 -0.1846
H 2.3093 -1.7544 -0.8261
H 0.2305 2.2362 2.5265
C 0.7870 -1.1605 0.5682
C -0.0576 -1.4777 -2.1462
H -2.0792 1.5442 1.9437
F 0.9671 -0.8283 -2.8632
C 1.4050 -2.1776 -0.3759
H -1.7725 -0.1699 1.6840
H 1.6899 -3.0729 0.1742
C -1.7402 0.8125 1.2093
H -1.0072 2.4740 -0.8774
H -0.7549 3.2872 0.6707
C -0.3301 1.1711 0.7400
C 0.5620 1.3593 1.9697
H -0.0303 -1.6348 1.1179
N 0.4263 -2.5655 -1.3903
H 1.5417 -0.8623 1.2926
H 0.6295 2.8078 -0.3120
H 0.7753 -3.2957 -1.9936
C -0.7024 -0.4530 -1.2324
H -1.5566 -0.9338 -0.7534
H -2.4512 0.8220 0.3833
C -0.3731 2.5131 0.0032
H 1.1130 0.5202 -0.7183
F -1.2037 0.5589 -2.0399
H 0.5208 0.5048 2.6441
H 1.6027 1.5209 1.6816
H -0.7684 -1.8199 -2.8958

## CC(C)(C)[C@H]1CCN[C@@H](F)[C@H]1F, C9H17F2N

Vibrational wavenumbers, cm⁻¹: 48, 100, 144, 177, 216, 239, 255, 276, 290, 300, 316, 319, 353, 384, 395, 450, 464, 494, 568, 666, 731, 774, 842, 866, 911, 933, 949, 954, 955, 963, 1006, 1015, 1040, 1047, 1084, 1114, 1139, 1146, 1189, 1224, 1241, 1264, 1277, 1302, 1312, 1333, 1362, 1367, 1389, 1392, 1402, 1403, 1407, 1413, 1433, 1484, 1489, 1495, 1497, 1500, 1505, 1514, 1519, 1529, 2984, 3024, 3028, 3031, 3038, 3041, 3052, 3097, 3098, 3100, 3102, 3105, 3108, 3112, 3115, 3136, 3499
Zero-point energy: 674.9 kJ/mol
Entropy at 298.15 K (vibrations below 60 cm^-1 counted as 60): 446.2 J/(mol K)
Rotational constants (GHz): 1.527, 0.661, 0.567

29
CC(C)(C)[C@H]1CCN[C@@H](F)[C@H]1F
C -1.0404 -1.0336 0.3921
C 2.3536 0.5174 -0.6589
H 1.6956 -2.1693 -0.3085
C 0.3962 0.4175 -2.1888
C 0.1257 -0.0542 0.3182
H -0.7249 -2.0687 0.2715
H -1.0577 -1.0970 2.5292
H -2.9673 0.6247 1.1958
H -1.6484 2.4159 1.9940
C -0.4129 1.3595 0.5626
H 0.7628 -0.3201 1.1731
H 2.1011 -1.7508 -1.9726
C 1.0267 -0.1935 -0.9362
H 0.4061 2.0780 0.6007
N -2.2931 0.4417 1.9321
H 2.8643 0.0716 0.1966
H -0.5516 1.2503 2.7151
C -1.2128 1.4272 1.8624
F -2.7890 -1.7806 1.7790
H 2.2112 1.5784 -0.4568
F -1.9615 -0.7680 -0.6207
H 0.2644 1.4945 -2.0864
H 0.4504 -2.2017 -1.5665
C -1.7595 -0.8717 1.7208
C 1.3297 -1.6677 -1.2069
H 1.0545 0.2475 -3.0420
H -1.0623 1.6487 -0.2650
H -0.5715 -0.0280 -2.4089
H 3.0108 0.4323 -1.5249

## CC(C)(C)[C@H]1CCN[C@@H](F)[C@@H]1F, C9H17F2N

Vibrational wavenumbers, cm⁻¹: 48, 78, 136, 184, 213, 248, 264, 286, 297, 303, 324, 341, 382, 392, 408, 422, 474, 497, 543, 573, 586, 775, 839, 888, 904, 942, 952, 954, 963, 1010, 1027, 1040, 1062, 1100, 1117, 1119, 1136, 1152, 1189, 1222, 1224, 1263, 1274, 1291, 1306, 1325, 1342, 1363, 1382, 1390, 1401, 1405, 1410, 1433, 1444, 1484, 1492, 1493, 1499, 1501, 1514, 1517, 1521, 1530, 2948, 2978, 2995, 3026, 3029, 3033, 3049, 3087, 3095, 3099, 3100, 3103, 3112, 3114, 3121, 3156, 3534
Zero-point energy: 674.6 kJ/mol
Entropy at 298.15 K (vibrations below 60 cm^-1 counted as 60): 447.9 J/(mol K)
Rotational constants (GHz): 1.434, 0.691, 0.537

29
CC(C)(C)[C@H]1CCN[C@@H](F)[C@@H]1F
H 1.4372 2.6603 -1.5294
C 0.5464 0.1275 -2.1901
H 2.6830 -0.6192 -0.6083
H -0.2509 -1.9379 2.3090
N -2.1291 -1.4554 1.4130
C 0.1077 0.0472 0.3227
H -2.6671 -1.8973 2.1470
H -1.5398 0.2501 2.5527
C -1.3093 0.6206 0.4531
C 2.4380 0.4382 -0.5964
H -0.5250 -1.7639 -0.6999
C 0.7341 2.2022 -0.8336
H 1.0632 0.6802 -2.9755
H 0.9148 2.6320 0.1538
F -0.9827 -3.4002 1.1804
H -0.2710 2.4781 -1.1498
C 0.9437 0.6855 -0.8236
C -2.0521 -0.0131 1.6150
H 2.7531 0.8510 0.3637
F 1.2150 -2.0852 0.2480
H -0.5257 0.2220 -2.3703
H -3.0672 0.3750 1.6741
H 0.8222 -0.9219 -2.2900
C -0.0290 -1.4676 0.2251
H -1.8739 0.4463 -0.4656
C -0.8237 -2.0469 1.3773
H 0.6359 0.2624 1.2607
H -1.2618 1.6950 0.6153
H 3.0142 0.9350 -1.3784